## Bond lengths and angles, calculated (gas phase, atoms numbered as in the SMILES, hydrogens last)

### CO/C=C/C=C/C1CCC1

| bond | length (Å) |
| --- | --- |
| C1-O2 | 1.415 |
| O2-C3 | 1.351 |
| C3=C4 | 1.342 |
| C4-C5 | 1.451 |
| C5=C6 | 1.341 |
| C6-C7 | 1.484 |
| C7-C8 | 1.552 |
| C8-C9 | 1.543 |
| C9-C10 | 1.543 |
| C10-C7 | 1.551 |

| angle | value (degrees) |
| --- | --- |
| C1-O2-C3 | 115.8 |
| O2-C3-C4 | 127.8 |
| C3-C4-C5 | 121.2 |
| C4-C5-C6 | 124.5 |
| C5-C6-C7 | 124.7 |
| C6-C7-C8 | 118.8 |
| C6-C7-C10 | 119.2 |
| C8-C7-C10 | 87.3 |
| C7-C8-C9 | 88.5 |
| C8-C9-C10 | 87.9 |
| C9-C10-C7 | 88.5 |

### CO/C=C/C=C\C1CCC1

| bond | length (Å) |
| --- | --- |
| C1-O2 | 1.415 |
| O2-C3 | 1.350 |
| C3=C4 | 1.343 |
| C4-C5 | 1.452 |
| C5=C6 | 1.344 |
| C6-C7 | 1.485 |
| C7-C8 | 1.552 |
| C8-C9 | 1.543 |
| C9-C10 | 1.543 |
| C10-C7 | 1.552 |

| angle | value (degrees) |
| --- | --- |
| C1-O2-C3 | 115.8 |
| O2-C3-C4 | 127.8 |
| C3-C4-C5 | 120.4 |
| C4-C5-C6 | 126.5 |
| C5-C6-C7 | 127.2 |
| C6-C7-C8 | 118.5 |
| C6-C7-C10 | 118.5 |
| C8-C7-C10 | 87.3 |
| C7-C8-C9 | 88.5 |
| C8-C9-C10 | 87.9 |
| C9-C10-C7 | 88.5 |

### CO/C=C\C=C/C1CCC1

| bond | length (Å) |
| --- | --- |
| C1-O2 | 1.416 |
| O2-C3 | 1.357 |
| C3=C4 | 1.341 |
| C4-C5 | 1.450 |
| C5=C6 | 1.345 |
| C6-C7 | 1.484 |
| C7-C8 | 1.552 |
| C8-C9 | 1.543 |
| C9-C10 | 1.543 |
| C10-C7 | 1.552 |

| angle | value (degrees) |
| --- | --- |
| C1-O2-C3 | 114.0 |
| O2-C3-C4 | 122.2 |
| C3-C4-C5 | 123.6 |
| C4-C5-C6 | 126.0 |
| C5-C6-C7 | 127.3 |
| C6-C7-C8 | 118.5 |
| C6-C7-C10 | 118.4 |
| C8-C7-C10 | 87.3 |
| C7-C8-C9 | 88.5 |
| C8-C9-C10 | 87.9 |
| C9-C10-C7 | 88.5 |

### CO/C=C\C=C\C1CCC1

| bond | length (Å) |
| --- | --- |
| C1-O2 | 1.416 |
| O2-C3 | 1.358 |
| C3=C4 | 1.340 |
| C4-C5 | 1.449 |
| C5=C6 | 1.342 |
| C6-C7 | 1.483 |
| C7-C8 | 1.551 |
| C8-C9 | 1.543 |
| C9-C10 | 1.543 |
| C10-C7 | 1.551 |

| angle | value (degrees) |
| --- | --- |
| C1-O2-C3 | 113.9 |
| O2-C3-C4 | 122.0 |
| C3-C4-C5 | 124.3 |
| C4-C5-C6 | 123.8 |
| C5-C6-C7 | 124.7 |
| C6-C7-C8 | 119.1 |
| C6-C7-C10 | 119.1 |
| C8-C7-C10 | 87.3 |
| C7-C8-C9 | 88.5 |
| C8-C9-C10 | 87.8 |
| C9-C10-C7 | 88.5 |

### CO/C=C/C=C/C=O

| bond | length (Å) |
| --- | --- |
| C1-O2 | 1.419 |
| O2-C3 | 1.340 |
| C3=C4 | 1.346 |
| C4-C5 | 1.441 |
| C5=C6 | 1.346 |
| C6-C7 | 1.458 |
| C7=O8 | 1.213 |

| angle | value (degrees) |
| --- | --- |
| C1-O2-C3 | 116.2 |
| O2-C3-C4 | 127.8 |
| C3-C4-C5 | 120.2 |
| C4-C5-C6 | 125.1 |
| C5-C6-C7 | 120.2 |
| C6-C7-O8 | 124.6 |

### CO/C=C\C=C/C=O

| bond | length (Å) |
| --- | --- |
| C1-O2 | 1.421 |
| O2-C3 | 1.349 |
| C3=C4 | 1.344 |
| C4-C5 | 1.445 |
| C5=C6 | 1.351 |
| C6-C7 | 1.461 |
| C7=O8 | 1.215 |

| angle | value (degrees) |
| --- | --- |
| C1-O2-C3 | 114.3 |
| O2-C3-C4 | 122.4 |
| C3-C4-C5 | 122.6 |
| C4-C5-C6 | 126.9 |
| C5-C6-C7 | 124.6 |
| C6-C7-O8 | 123.2 |